Effects of one substituent, computed (isolated molecules, 298.15 K, machine-learned potential, ±2 kJ/mol)

Bond dissociation enthalpy

substituent: molecule; product; bond dissociation enthalpy (kJ/mol)
- acetyl: CC(=O)COC(=O)c1cccc(Cl)c1; [CH2]C(C)=O + [O]C(=O)c1cccc(Cl)c1; 345
- formyl: O=CCOC(=O)c1cccc(Cl)c1; [CH2]C=O + [O]C(=O)c1cccc(Cl)c1; 336
- mercapto: O=C(OCS)c1cccc(Cl)c1; [O]C(=O)c1cccc(Cl)c1 + [CH2]S; 350
- carboxy: O=C(O)COC(=O)c1cccc(Cl)c1; [CH2]C(=O)O + [O]C(=O)c1cccc(Cl)c1; 348
- phenyl: O=C(OCc1ccccc1)c1cccc(Cl)c1; [O]C(=O)c1cccc(Cl)c1 + [CH2]c1ccccc1; 323
- methoxycarbonyl: COC(=O)COC(=O)c1cccc(Cl)c1; [CH2]C(=O)OC + [O]C(=O)c1cccc(Cl)c1; 350
- hydroxymethyl: O=C(OCCO)c1cccc(Cl)c1; [O]C(=O)c1cccc(Cl)c1 + [CH2]CO; 381
- methylsulfonyl: CS(=O)(=O)COC(=O)c1cccc(Cl)c1; [CH2]S(C)(=O)=O + [O]C(=O)c1cccc(Cl)c1; 369
- methylthio: CSCOC(=O)c1cccc(Cl)c1; [CH2]SC + [O]C(=O)c1cccc(Cl)c1; 341
- acetoxy: CC(=O)OCOC(=O)c1cccc(Cl)c1; [CH2]OC(C)=O + [O]C(=O)c1cccc(Cl)c1; 379
- nitro: O=C(OC[N+](=O)[O-])c1cccc(Cl)c1; [O]C(=O)c1cccc(Cl)c1 + [CH2][N+](=O)[O-]; 367
- H: COC(=O)c1cccc(Cl)c1; [CH3] + [O]C(=O)c1cccc(Cl)c1; 369
- ethynyl: C#CCOC(=O)c1cccc(Cl)c1; C#C[CH2] + [O]C(=O)c1cccc(Cl)c1; 315
- isopropyl: CC(C)COC(=O)c1cccc(Cl)c1; [CH2]C(C)C + [O]C(=O)c1cccc(Cl)c1; 381
- carbamoyl: NC(=O)COC(=O)c1cccc(Cl)c1; [CH2]C(N)=O + [O]C(=O)c1cccc(Cl)c1; 355
- dimethylamino: CN(C)COC(=O)c1cccc(Cl)c1; [CH2]N(C)C + [O]C(=O)c1cccc(Cl)c1; 362
- methyl: CCOC(=O)c1cccc(Cl)c1; [CH2]C + [O]C(=O)c1cccc(Cl)c1; 378
- cyano: N#CCOC(=O)c1cccc(Cl)c1; [CH2]C#N + [O]C(=O)c1cccc(Cl)c1; 322
- vinyl: C=CCOC(=O)c1cccc(Cl)c1; [CH2]C=C + [O]C(=O)c1cccc(Cl)c1; 312
- tert-butyl: CC(C)(C)COC(=O)c1cccc(Cl)c1; [CH2]C(C)(C)C + [O]C(=O)c1cccc(Cl)c1; 384
- ethyl: CCCOC(=O)c1cccc(Cl)c1; [CH2]CC + [O]C(=O)c1cccc(Cl)c1; 380
- trifluoromethyl: O=C(OCC(F)(F)F)c1cccc(Cl)c1; [O]C(=O)c1cccc(Cl)c1 + [CH2]C(F)(F)F; 369
- chloro: O=C(OCCl)c1cccc(Cl)c1; [O]C(=O)c1cccc(Cl)c1 + [CH2]Cl; 356
- acetamido: CC(=O)NCOC(=O)c1cccc(Cl)c1; [CH2]NC(C)=O + [O]C(=O)c1cccc(Cl)c1; 366
- fluoro: O=C(OCF)c1cccc(Cl)c1; [O]C(=O)c1cccc(Cl)c1 + [CH2]F; 394
- bromo: O=C(OCBr)c1cccc(Cl)c1; [O]C(=O)c1cccc(Cl)c1 + [CH2]Br; 364
- amino: NCOC(=O)c1cccc(Cl)c1; [CH2]N + [O]C(=O)c1cccc(Cl)c1; 374
- benzyl: O=C(OCCc1ccccc1)c1cccc(Cl)c1; [O]C(=O)c1cccc(Cl)c1 + [CH2]Cc1ccccc1; 382
- hydroxy: O=C(OCO)c1cccc(Cl)c1; [O]C(=O)c1cccc(Cl)c1 + [CH2]O; 392
- aminomethyl: NCCOC(=O)c1cccc(Cl)c1; [CH2]CN + [O]C(=O)c1cccc(Cl)c1; 381
- methoxy: COCOC(=O)c1cccc(Cl)c1; [CH2]OC + [O]C(=O)c1cccc(Cl)c1; 378
- cyclopropyl: O=C(OCC1CC1)c1cccc(Cl)c1; [O]C(=O)c1cccc(Cl)c1 + [CH2]C1CC1; 368

Proton affinity

substituent: molecule; product; proton affinity (kJ/mol)
- dimethylamino: CN(C)N1CCC(N)C1; CN(C)[NH+]1CCC(N)C1; 988
- methylthio: CSN1CCC(N)C1; CS[NH+]1CCC(N)C1; 954
- ethyl: CCN1CCC(N)C1; CC[NH+]1CCC(N)C1; 997
- H: NC1CCNC1; NC1CC[NH2+]C1; 975
- amino: NC1CCN(N)C1; NC1CC[NH+](N)C1; 966
- chloro: NC1CCN(Cl)C1; NC1CC[NH+](Cl)C1; 916
- acetoxy: CC(=O)ON1CCC(N)C1; CC(=O)O[NH+]1CCC(N)C1; 957
- mercapto: NC1CCN(S)C1; NC1CC[NH+](S)C1; 930
- isopropyl: CC(C)N1CCC(N)C1; CC(C)[NH+]1CCC(N)C1; 1004
- fluoro: NC1CCN(F)C1; NC1CC[NH+](F)C1; 895
- vinyl: C=CN1CCC(N)C1; C=C[NH+]1CCC(N)C1; 956
- bromo: NC1CCN(Br)C1; NC1CC[NH+](Br)C1; 927
- phenyl: NC1CCN(c2ccccc2)C1; NC1CC[NH+](c2ccccc2)C1; 970
- nitro: NC1CCN([N+](=O)[O-])C1; NC1CC[NH+]([N+](=O)[O-])C1; 847
- tert-butyl: CC(C)(C)N1CCC(N)C1; CC(C)(C)[NH+]1CCC(N)C1; 1013
- hydroxymethyl: NC1CCN(CO)C1; NC1CC[NH+](CO)C1; 975
- cyclopropyl: NC1CCN(C2CC2)C1; NC1CC[NH+](C2CC2)C1; 988
- hydroxy: NC1CCN(O)C1; NC1CC[NH+](O)C1; 934
- ethynyl: C#CN1CCC(N)C1; C#C[NH+]1CCC(N)C1; 915
- methyl: CN1CCC(N)C1; C[NH+]1CCC(N)C1; 988
- aminomethyl: NCN1CCC(N)C1; NC[NH+]1CCC(N)C1; 1003
- cyano: N#CN1CCC(N)C1; N#C[NH+]1CCC(N)C1; 845
- benzyl: NC1CCN(Cc2ccccc2)C1; NC1CC[NH+](Cc2ccccc2)C1; 1001
- acetamido: CC(=O)NN1CCC(N)C1; CC(=O)N[NH+]1CCC(N)C1; 961
- methoxy: CON1CCC(N)C1; CO[NH+]1CCC(N)C1; 954
- trifluoromethyl: NC1CCN(C(F)(F)F)C1; NC1CC[NH+](C(F)(F)F)C1; 894

- phenyl: O=C(CS)OCc1ccccc1; O=C(CS)[OH+]Cc1ccccc1; 782
- benzyl: O=C(CS)OCCc1ccccc1; O=C(CS)[OH+]CCc1ccccc1; 794
- H: COC(=O)CS; C[OH+]C(=O)CS; 753
- isopropyl: CC(C)COC(=O)CS; CC(C)C[OH+]C(=O)CS; 774
- hydroxymethyl: O=C(CS)OCCO; O=C(CS)[OH+]CCO; 785
- ethyl: CCCOC(=O)CS; CCC[OH+]C(=O)CS; 772
- ethynyl: C#CCOC(=O)CS; C#CC[OH+]C(=O)CS; 749
- formyl: O=CCOC(=O)CS; O=CC[OH+]C(=O)CS; 763
- bromo: O=C(CS)OCBr; O=C(CS)[OH+]CBr; 735
- carboxy: O=C(O)COC(=O)CS; O=C(O)C[OH+]C(=O)CS; 763
- acetoxy: CC(=O)OCOC(=O)CS; CC(=O)OC[OH+]C(=O)CS; 773
- hydroxy: O=C(CS)OCO; O=C(CS)[OH+]CO; 753
- vinyl: C=CCOC(=O)CS; C=CC[OH+]C(=O)CS; 770
- 4-chlorophenyl: O=C(CS)OCc1ccc(Cl)cc1; O=C(CS)[OH+]Cc1ccc(Cl)cc1; 772
- methoxycarbonyl: COC(=O)COC(=O)CS; COC(=O)C[OH+]C(=O)CS; 780
- methylsulfonyl: CS(=O)(=O)COC(=O)CS; CS(=O)(=O)C[OH+]C(=O)CS; 740
- cyclopropyl: O=C(CS)OCC1CC1; O=C(CS)[OH+]CC1CC1; 781
- mercapto: O=C(CS)OCS; O=C(CS)[OH+]CS; 745
- methyl: CCOC(=O)CS; CC[OH+]C(=O)CS; 766
- methylthio: CSCOC(=O)CS; CSC[OH+]C(=O)CS; 772
- tert-butyl: CC(C)(C)COC(=O)CS; CC(C)(C)C[OH+]C(=O)CS; 782
- cyano: N#CCOC(=O)CS; N#CC[OH+]C(=O)CS; 706